Electron affinities of radicals (computed, isolated molecules, 298.15 K, ±0.02 eV)

radical: anion; electron affinity (eV)
NC1CCC[C]1C(=O)O: NC1CCC[C-]1C(=O)O; 1.718
NC1CCCC1C([O])=O: NC1CCCC1C(=O)[O-]; 3.499